Calculated vibrations (isolated molecules, harmonic)

**C=CC[C@@H](Cl)COC(F)(F)F, C6H8ClF3O**

Harmonic vibrations (cm^-1): 15, 57, 59, 80, 129, 150, 205, 240, 271, 346, 439, 440, 453, 478, 619, 626, 649, 683, 741, 892, 907, 935, 947, 980, 1025, 1081, 1107, 1127, 1159, 1197, 1235, 1254, 1272, 1304, 1315, 1322, 1335, 1393, 1436, 1460, 1483, 1524, 1696, 3033, 3069, 3091, 3108, 3137, 3145, 3170, 3239
Zero-point energy: 365 kJ/mol
Entropy at 298.15 K (vibrations below 60 cm^-1 counted as 60): 455.8 J/(mol K)
Rotational constants (GHz): 1.440, 0.453, 0.373

**C=CC[C@@H](Cl)C[SiH3], C5H11ClSi**

Harmonic vibrations (cm^-1): 66, 88, 95, 141, 177, 230, 276, 321, 419, 488, 533, 600, 671, 694, 768, 855, 883, 931, 943, 946, 964, 973, 994, 1030, 1082, 1156, 1173, 1210, 1264, 1290, 1318, 1348, 1385, 1456, 1462, 1481, 1694, 2243, 2256, 2261, 3035, 3046, 3084, 3088, 3103, 3143, 3166, 3236
Zero-point energy: 377 kJ/mol
Entropy at 298.15 K (vibrations below 60 cm^-1 counted as 60): 403.6 J/(mol K)
Rotational constants (GHz): 1.801, 1.290, 0.841

**C=CC[C@@H](Cl)Cc1cccs1, C9H11ClS**

Harmonic vibrations (cm^-1): 28, 58, 90, 97, 108, 200, 243, 262, 319, 338, 421, 493, 515, 575, 604, 673, 681, 709, 738, 766, 844, 869, 882, 902, 916, 938, 945, 1021, 1037, 1061, 1083, 1097, 1149, 1169, 1211, 1250, 1265, 1286, 1319, 1342, 1351, 1384, 1401, 1458, 1478, 1482, 1484, 1580, 1693, 3039, 3059, 3086, 3092, 3114, 3140, 3165, 3210, 3225, 3234, 3255
Zero-point energy: 463 kJ/mol
Entropy at 298.15 K (vibrations below 60 cm^-1 counted as 60): 447.0 J/(mol K)
Rotational constants (GHz): 1.307, 0.538, 0.418

**C=CC[C@@H](Cl)[S@@](C)=O, C5H9ClOS**

Harmonic vibrations (cm^-1): 65, 69, 92, 177, 184, 207, 245, 285, 341, 358, 423, 478, 614, 689, 714, 793, 924, 940, 950, 951, 983, 1023, 1066, 1112, 1140, 1219, 1240, 1295, 1324, 1330, 1363, 1458, 1458, 1473, 1486, 1694, 3042, 3055, 3094, 3106, 3145, 3162, 3164, 3168, 3239
Zero-point energy: 349 kJ/mol
Entropy at 298.15 K (vibrations below 60 cm^-1 counted as 60): 414.9 J/(mol K)
Rotational constants (GHz): 1.796, 1.030, 0.758

**C=CC[C@@H](Cl)[S@](C)=O, C5H9ClOS**

Harmonic vibrations (cm^-1): 65, 76, 84, 176, 196, 214, 249, 277, 337, 362, 418, 477, 670, 702, 718, 741, 918, 928, 952, 956, 981, 1020, 1045, 1107, 1135, 1196, 1248, 1283, 1323, 1331, 1362, 1455, 1458, 1472, 1480, 1692, 3047, 3047, 3093, 3102, 3147, 3153, 3165, 3172, 3243
Zero-point energy: 349 kJ/mol
Entropy at 298.15 K (vibrations below 60 cm^-1 counted as 60): 412.9 J/(mol K)
Rotational constants (GHz): 1.631, 1.350, 0.847

**C=CC[C@@H](Cl)c1ccc([N+](=O)[O-])cc1, C10H10ClNO2**

Harmonic vibrations (cm^-1): 28, 42, 58, 71, 102, 144, 166, 190, 261, 308, 336, 364, 416, 426, 473, 524, 534, 623, 647, 652, 703, 754, 785, 820, 851, 870, 880, 934, 949, 960, 985, 998, 1024, 1034, 1055, 1117, 1133, 1137, 1198, 1227, 1235, 1247, 1318, 1323, 1338, 1346, 1371, 1387, 1450, 1460, 1488, 1535, 1587, 1650, 1657, 1693, 3044, 3097, 3111, 3144, 3158, 3190, 3196, 3235, 3236, 3239
Zero-point energy: 482 kJ/mol
Entropy at 298.15 K (vibrations below 60 cm^-1 counted as 60): 484.7 J/(mol K)
Rotational constants (GHz): 1.062, 0.311, 0.270